Bond dissociation enthalpy by substituent (computed, gas phase, 298.15 K, from a machine-learned potential, ±0.02 eV)

substituent      molecule                     product                               bond dissociation enthalpy (eV)
chloro           COP(=O)(OC)OCC(=O)NCCl       COP(=O)(OC)O[CH]C(=O)NCCl + [H]       4.019
methoxycarbonyl  COC(=O)CNC(=O)COP(=O)(OC)OC  COC(=O)CNC(=O)[CH]OP(=O)(OC)OC + [H]  4.055
amino            COP(=O)(OC)OCC(=O)NCN        COP(=O)(OC)O[CH]C(=O)NCN + [H]        4.090
H                CNC(=O)COP(=O)(OC)OC         CNC(=O)[CH]OP(=O)(OC)OC + [H]         4.116
methyl           CCNC(=O)COP(=O)(OC)OC        CCNC(=O)[CH]OP(=O)(OC)OC + [H]        4.120

substituent                molecule                   product                             bond dissociation enthalpy (eV)
4-(trifluoromethyl)phenyl  N#CCCOCc1ccc(C(F)(F)F)cc1  N#CCC[O] + [CH2]c1ccc(C(F)(F)F)cc1  3.210
dimethylphosphino          CP(C)COCCC#N               [CH2]P(C)C + N#CCC[O]               3.461
oxiranyl                   N#CCCOCC1CO1               N#CCC[O] + [CH2]C1CO1               3.629
H                          COCCC#N                    [CH3] + N#CCC[O]                    3.668
allyl                      C=CCCOCCC#N                [CH2]CC=C + N#CCC[O]                3.776

substituent    molecule     product               bond dissociation enthalpy (eV)
methyl         CCNCS        CCN[CH]S + [H]        3.899
methylthio     CSCNCS       CSCN[CH]S + [H]       3.923
dimethylamino  CN(C)CNCS    CN(C)CN[CH]S + [H]    3.926
chloro         SCNCCl       S[CH]NCCl + [H]       3.945
acetamido      CC(=O)NCNCS  CC(=O)NCN[CH]S + [H]  4.030